Reaction energies (calculated, gas phase, 298.15 K, machine-learned potential, ±0.03 eV)

| reaction | type | reaction enthalpy (eV) |
| --- | --- | --- |
| CN(CF)C(=O)CC#N + ClCl (chlorine) = CN(CF)C(=O)C(Cl)C#N + Cl (hydrogen chloride) | chlorination of a saturated carbon | -0.847 |
| CN(CF)C(=O)CC#N + O (water) = CN(CF)C(=O)CC(N)=O | addition of water to the C≡N bond | -0.929 |
| CN(CF)C(=O)CC#N + C (methane) = C#N (hydrogen cyanide) + CCC(=O)N(C)CF | exchange of groups with methane | 0.257 |
| CN(CF)C(=O)CC#N + C (methane) = CCC#N + CN(C=O)CF | exchange of groups with methane | 0.124 |
| CCN1CCN(OC)CC1 + C (methane) = CC (ethane) + CON1CCN(C)CC1 | exchange of groups with methane | 0.151 |
| CCN1CCN(OC)CC1 + ClCl (chlorine) = CON1CCN(CCCl)CC1 + Cl (hydrogen chloride) | chlorination of a saturated carbon | -1.185 |
| CCN1CCN(OC)CC1 + ClCl (chlorine) = CCN1CCN(OC)CC1Cl + Cl (hydrogen chloride) | chlorination of a saturated carbon | -1.223 |
| O=C(C[N+](=O)[O-])OCC(F)(F)F + ClCl (chlorine) = O=C(OCC(F)(F)F)C(Cl)[N+](=O)[O-] + Cl (hydrogen chloride) | chlorination of a saturated carbon | -0.880 |
| O=C(C[N+](=O)[O-])OCC(F)(F)F + 3 [H][H] (hydrogen) = NCC(=O)OCC(F)(F)F + 2 O (water) | reduction of the nitro group with hydrogen | -4.801 |
| O=C(C[N+](=O)[O-])OCC(F)(F)F + ClCl (chlorine) = O=C(C[N+](=O)[O-])OC(Cl)C(F)(F)F + Cl (hydrogen chloride) | chlorination of a saturated carbon | -1.074 |
| O=C(C[N+](=O)[O-])OCC(F)(F)F + O (water) = O=C(O)C[N+](=O)[O-] + OCC(F)(F)F | hydrolysis of the C(=O)-O bond | 0.048 |